## Bonds broken and formed, computed (isolated molecules, 298.15 K, bond dissociation enthalpies in kcal/mol, ±0.6 kcal/mol)

CC(=O)NCOC(=O)C(O)S + hydrogen sulfide (S) → CC(=O)NS + COC(=O)C(O)S: ΔH 16.9 kcal/mol
  broken: N-C in CC(=O)NCOC(=O)C(O)S 98.7, S-H in hydrogen sulfide (S) 90.9
  formed: N-S in CC(=O)NS 72.6, C-H in COC(=O)C(O)S 100.1

CC(=O)NCOC(=O)C(O)[N+](=O)[O-] + water (O) → O=C(OCO)C(O)[N+](=O)[O-] + acetamide (CC(N)=O): ΔH 5.6 kcal/mol
  broken: C-N in CC(=O)NCOC(=O)C(O)[N+](=O)[O-] 99.6, O-H in water (O) 118.6
  formed: C-O in O=C(OCO)C(O)[N+](=O)[O-] 101.0, N-H in acetamide (CC(N)=O) 111.6

CC(=O)OC(O)C(=O)OCC#N + hydrogen fluoride (F) → CC(=O)F + N#CCOC(=O)C(O)O: ΔH 6.9 kcal/mol
  broken: C-O in CC(=O)OC(O)C(=O)OCC#N 100.1, F-H in hydrogen fluoride (F) 136.3
  formed: C-F in CC(=O)F 121.7, O-H in N#CCOC(=O)C(O)O 107.8